Proton affinities (calculated, isolated molecules, 298.15 K, from a machine-learned potential, ±0.4 kcal/mol)

[O-][O+]=CC1CC1:

ion formed         atom  proton affinity (kcal/mol)
[O-][OH+2]=CC1CC1  O     157.8

CC(C)(O)CS(C)(=O)=O:

ion formed               atom  proton affinity (kcal/mol)
CC(C)(O)CS(C)(=O)=[OH+]  O     204.2